Vibrations of C[S@](=O)[C@H](Br)CCCF, C5H10BrFOS, calculated (gas phase, harmonic)

Harmonic vibrations (cm^-1): 33, 62, 81, 105, 152, 180, 198, 244, 275, 311, 353, 366, 398, 487, 626, 698, 757, 841, 890, 933, 954, 968, 998, 1075, 1099, 1106, 1131, 1168, 1223, 1244, 1299, 1327, 1332, 1396, 1402, 1433, 1458, 1471, 1477, 1485, 1523, 3037, 3046, 3049, 3056, 3086, 3097, 3116, 3133, 3156, 3169
Zero-point energy: 392 kJ/mol
Entropy at 298.15 K (vibrations below 60 cm^-1 counted as 60): 448.4 J/(mol K)
Rotational constants (GHz): 1.021, 0.743, 0.527